Conformers (computed, isolated molecules, atoms numbered as in the SMILES, hydrogens last, from a machine-learned potential, ±0.1 kcal/mol)

O=C(N[C@@H]1CCCC[C@H](C(F)F)C1)c1nsc(C(F)(F)F)n1

conformer: shape, energy above the lowest (kcal/mol)
1: O1-C2-N3-C4 1°; C2-N3-C4-C5 -159°; C8-C9-C10-F11 176°; O1-C2-C14-N15 179°; S16-C17-C18-F19 116°, 0.00
2: O1-C2-N3-C4 5°; C2-N3-C4-C5 -72°; C8-C9-C10-F11 -178°; O1-C2-C14-N15 -3°; S16-C17-C18-F19 -119°, 0.71
3: O1-C2-N3-C4 1°; C2-N3-C4-C5 66°; C8-C9-C10-F11 178°; O1-C2-C14-N15 -1°; S16-C17-C18-F19 118°, 1.06
4: O1-C2-N3-C4 1°; C2-N3-C4-C5 -156°; C8-C9-C10-F11 174°; O1-C2-C14-N15 -1°; S16-C17-C18-F19 1°, 1.88
5: O1-C2-N3-C4 1°; C2-N3-C4-C5 66°; C8-C9-C10-F11 61°; O1-C2-C14-N15 179°; S16-C17-C18-F19 60°, 2.16

O=C(N[C@@H]1CCCC[C@@H](F)C1)[C@@H]1CCCC[C@@H]1NO

1: O1-C2-N3-C4 9°; C2-N3-C4-C5 -147°; O1-C2-C12-C13 38°; C16-C17-N18-O19 158°; C17-N18-O19-H44 100°; C2 on C12 equatorial; N18 on C17 axial; hydrogen bond O19-H···O1 2.05 Å, 0.00
2: O1-C2-N3-C4 0°; C2-N3-C4-C5 -154°; O1-C2-C12-C13 83°; C16-C17-N18-O19 74°; C17-N18-O19-H44 -127°; C2 on C12 equatorial; N18 on C17 axial; hydrogen bond N18-H···O1 2.03 Å, 0.66
3: O1-C2-N3-C4 1°; C2-N3-C4-C5 68°; O1-C2-C12-C13 66°; C16-C17-N18-O19 78°; C17-N18-O19-H44 -126°; C2 on C12 equatorial; N18 on C17 axial; hydrogen bond N18-H···O1 2.06 Å, 0.87
4: O1-C2-N3-C4 -1°; C2-N3-C4-C5 -78°; O1-C2-C12-C13 -29°; C16-C17-N18-O19 70°; C17-N18-O19-H44 -123°; C2 on C12 axial; N18 on C17 equatorial, 2.70
5: O1-C2-N3-C4 5°; C2-N3-C4-C5 66°; O1-C2-C12-C13 45°; C16-C17-N18-O19 163°; C17-N18-O19-H44 71°; C2 on C12 equatorial; N18 on C17 axial; hydrogen bond O19-H···O1 1.89 Å, 3.14

O=C(N[C@@H]1CCCC[C@@H](F)C1)[C@H]1CCCC[C@@H]1NO

1: O1-C2-N3-C4 -1°; C2-N3-C4-C5 -76°; O1-C2-C12-C13 -89°; C16-C17-N18-O19 -76°; C17-N18-O19-H44 125°; C2 on C12 equatorial; N18 on C17 equatorial, 0.00
2: O1-C2-N3-C4 -5°; C2-N3-C4-C5 63°; O1-C2-C12-C13 -41°; C16-C17-N18-O19 -76°; C17-N18-O19-H44 123°; C2 on C12 equatorial; N18 on C17 equatorial, 0.91
3: O1-C2-N3-C4 1°; C2-N3-C4-C5 58°; O1-C2-C12-C13 -93°; C16-C17-N18-O19 66°; C17-N18-O19-H44 -124°; C2 on C12 equatorial; N18 on C17 equatorial, 2.08
4: O1-C2-N3-C4 5°; C2-N3-C4-C5 -159°; O1-C2-C12-C13 43°; C16-C17-N18-O19 55°; C17-N18-O19-H44 125°; C2 on C12 equatorial; N18 on C17 equatorial, 2.46
5: O1-C2-N3-C4 5°; C2-N3-C4-C5 -166°; O1-C2-C12-C13 137°; C16-C17-N18-O19 161°; C17-N18-O19-H44 104°; C2 on C12 equatorial; N18 on C17 equatorial; hydrogen bond O19-H···O1 2.21 Å, 2.60

O=C(N[C@@H]1CCCC[C@@H](F)C1)[C@H]1CCCC[C@H]1NO

1: O1-C2-N3-C4 1°; C2-N3-C4-C5 -154°; O1-C2-C12-C13 33°; C16-C17-N18-O19 -71°; C17-N18-O19-H44 124°; C2 on C12 axial; N18 on C17 equatorial, 0.00
2: O1-C2-N3-C4 -1°; C2-N3-C4-C5 -84°; O1-C2-C12-C13 -80°; C16-C17-N18-O19 -75°; C17-N18-O19-H44 127°; C2 on C12 equatorial; N18 on C17 axial; hydrogen bond N18-H···O1 2.03 Å, 0.86
3: O1-C2-N3-C4 0°; C2-N3-C4-C5 -80°; O1-C2-C12-C13 -100°; C16-C17-N18-O19 175°; C17-N18-O19-H44 127°; C2 on C12 axial; N18 on C17 equatorial; hydrogen bond N18-H···O1 2.27 Å, 1.08
4: O1-C2-N3-C4 8°; C2-N3-C4-C5 -163°; O1-C2-C12-C13 142°; C16-C17-N18-O19 80°; C17-N18-O19-H44 -126°; C2 on C12 equatorial; N18 on C17 axial; hydrogen bond N3-H···O19 2.27 Å, 1.33
5: O1-C2-N3-C4 -171°; C2-N3-C4-C5 -155°; O1-C2-C12-C13 -98°; C16-C17-N18-O19 -72°; C17-N18-O19-H44 127°; C2 on C12 equatorial; N18 on C17 axial; hydrogen bond N18-H···O1 2.03 Å, 1.35

O=C(N[C@@H]1CCCC[C@H](F)C1)[C@H]1CCCC[C@@H]1NO

1: O1-C2-N3-C4 16°; C2-N3-C4-C5 -158°; O1-C2-C12-C13 140°; C16-C17-N18-O19 -65°; C17-N18-O19-H44 -96°; C2 on C12 equatorial; N18 on C17 equatorial; hydrogen bond O19-H···O1 2.08 Å, 0.00
2: O1-C2-N3-C4 10°; C2-N3-C4-C5 -160°; O1-C2-C12-C13 46°; C16-C17-N18-O19 -62°; C17-N18-O19-H44 -117°; C2 on C12 equatorial; N18 on C17 equatorial, 0.66
3: O1-C2-N3-C4 7°; C2-N3-C4-C5 -149°; O1-C2-C12-C13 -61°; C16-C17-N18-O19 -56°; C17-N18-O19-H44 -126°; C2 on C12 equatorial; N18 on C17 equatorial, 1.55
4: O1-C2-N3-C4 -3°; C2-N3-C4-C5 -76°; O1-C2-C12-C13 -117°; C16-C17-N18-O19 -177°; C17-N18-O19-H44 -121°; C2 on C12 axial; N18 on C17 axial, 4.43
5: O1-C2-N3-C4 5°; C2-N3-C4-C5 -161°; O1-C2-C12-C13 -101°; C16-C17-N18-O19 66°; C17-N18-O19-H44 -124°; C2 on C12 equatorial; N18 on C17 equatorial; hydrogen bond N18-H···O1 2.27 Å, 4.80

O=C(NC1CCCCC1)[C@@H](O)C[C@@H](CO)[C@@]1(C(F)F)CNCN1

1: O1-C2-N3-C4 2°; C2-N3-C4-C5 -85°; O1-C2-C10-O11 -180°; C2-C10-O11-H37 -165°; C2-C10-C12-C13 -62°; N3 on C4 equatorial; hydrogen bond O15-H···O1 1.89 Å, 0.00
2: O1-C2-N3-C4 7°; C2-N3-C4-C5 -162°; O1-C2-C10-O11 152°; C2-C10-O11-H37 -69°; C2-C10-C12-C13 51°; N3 on C4 equatorial; hydrogen bond N23-H···O15 2.07 Å, 1.01
3: O1-C2-N3-C4 0°; C2-N3-C4-C5 -156°; O1-C2-C10-O11 -13°; C2-C10-O11-H37 10°; C2-C10-C12-C13 -179°; N3 on C4 equatorial; hydrogen bond O11-H···O1 1.95 Å; hydrogen bond O15-H···N23 2.10 Å, 1.34
4: O1-C2-N3-C4 -1°; C2-N3-C4-C5 64°; O1-C2-C10-O11 -7°; C2-C10-O11-H37 6°; C2-C10-C12-C13 156°; N3 on C4 equatorial; hydrogen bond N3-H···N21 2.12 Å; hydrogen bond O11-H···O1 1.96 Å, 2.03
5: O1-C2-N3-C4 -6°; C2-N3-C4-C5 -80°; O1-C2-C10-O11 -177°; C2-C10-O11-H37 86°; C2-C10-C12-C13 -180°; N3 on C4 equatorial; hydrogen bond N23-H···O11 2.16 Å, 4.14